Acidities (computed, isolated molecules, 298.15 K, ±0.6 kcal/mol)

Cc1cccc(S(C)(=O)=O)n1:

| ion formed | atom | deprotonation enthalpy (kcal/mol) |
| --- | --- | --- |
| [CH2-]S(=O)(=O)c1cccc(C)n1 | C | 364.4 |

CCN1CCC(O)CC1:

| ion formed | atom | deprotonation enthalpy (kcal/mol) |
| --- | --- | --- |
| CCN1CCC([O-])CC1 | O | 372.9 |

CC(=O)Nc1cnc(C(F)(F)F)cn1:

| ion formed | atom | deprotonation enthalpy (kcal/mol) |
| --- | --- | --- |
| CC(=O)[N-]c1cnc(C(F)(F)F)cn1 | N | 336.1 |
| [CH2-]C(=O)Nc1cnc(C(F)(F)F)cn1 | C | 352.3 |

CC(=O)OC(CN)NC(=O)c1ccccc1:

| ion formed | atom | deprotonation enthalpy (kcal/mol) |
| --- | --- | --- |
| CC(=O)OC(CN)[N-]C(=O)c1ccccc1 | N | 344.4 |
| [CH2-]C(=O)OC(CN)NC(=O)c1ccccc1 | C | 356.2 |

CC(C)(C)CS(=O)(=O)NC[N+](=O)[O-]:

| ion formed | atom | deprotonation enthalpy (kcal/mol) |
| --- | --- | --- |
| CC(C)(C)CS(=O)(=O)[N-]C[N+](=O)[O-] | N | 328.9 |
| CC(C)(C)CS(=O)(=O)N[CH-][N+](=O)[O-] | C | 336.8 |
| CC(C)(C)[CH-]S(=O)(=O)NC[N+](=O)[O-] | C | 356.2 |